## Calculated geometry of C#CCS(=O)(=O)c1nnnc(C(=O)[C@H]2CCCN[C@H]2NC)c1Cl, C13H16ClN5O3S (isolated molecules, Å, at the energy minimum)

39
C#CCS(=O)(=O)c1nnnc(C(=O)[C@H]2CCCN[C@H]2NC)c1Cl C13H16ClN5O3S
C -0.973 -2.166 1.233
C 6.692 1.436 3.109
H 7.752 1.443 3.159
C -1.714 -1.398 -0.953
N -1.232 -1.380 -2.321
N 1.273 1.220 2.546
H -4.325 -0.538 -1.447
N -0.835 1.075 1.664
H -1.533 -1.422 1.798
C 1.800 1.217 1.320
H -1.587 -3.070 1.152
H 3.599 2.348 3.317
H -1.923 -1.378 -4.281
O 3.983 2.412 0.533
C 5.490 1.430 3.055
C -2.401 -0.054 -0.662
C -1.389 1.070 -0.672
H -2.795 -0.093 0.358
N -0.589 -1.618 -0.061
H 3.602 0.584 3.510
C -3.534 0.186 -1.659
H -0.706 -2.229 -2.495
O 3.993 -0.063 0.790
H -0.075 -2.401 1.800
S 3.593 1.234 1.238
O -1.401 2.003 -1.438
Cl 1.670 1.102 -1.388
H 0.082 -2.226 -0.511
H -3.046 -2.132 -3.140
H -3.953 1.180 -1.506
H -3.923 0.056 -3.775
H -2.395 0.835 -3.366
H -2.483 -2.184 -0.809
N -0.031 1.159 2.709
C 1.022 1.158 0.179
C 4.041 1.417 2.967
C -0.346 1.068 0.423
C -3.066 0.019 -3.102
C -2.337 -1.300 -3.277

Rotational constants (GHz): 0.548, 0.129, 0.124